**Calculated geometry of [SiH3]c1ccc(Cl)cc1, C6H7ClSi (isolated molecules, Å, at the energy minimum)**

Rotational constants (GHz): 5.380, 0.664, 0.595

15
[SiH3]c1ccc(Cl)cc1 C6H7ClSi
C 1.09 -1.55 -0.03
H -0.24 -1.44 1.63
C 0.10 -0.94 0.73
H 1.52 -2.50 0.27
H -1.15 1.97 2.43
H -2.64 1.92 0.56
C -0.47 0.28 0.35
C 1.52 -0.93 -1.19
C -0.01 0.87 -0.83
H 1.32 0.74 -2.52
Cl 2.75 -1.68 -2.15
C 0.98 0.28 -1.60
Si -1.77 1.10 1.41
H -2.56 0.06 2.09
H -0.43 1.82 -1.16